# Electron affinities of radicals, calculated (gas phase, 298.15 K, machine-learned potential, ±0.5 kcal/mol)

radical: anion, electron affinity (kcal/mol)
- CCc1ccc(C([O])=O)nn1: CCc1ccc(C(=O)[O-])nn1, 86.6
- [CH2]C(=O)c1ccc(CC)nn1: [CH2-]C(=O)c1ccc(CC)nn1, 50.3